Conformers, calculated (gas phase, atoms numbered as in the SMILES, hydrogens last, from a machine-learned potential, ±0.4 kJ/mol):

NC(=O)[C@H]1CO[C@H](O)[C@H](CO)C1:

conformer: shape, ΔE (kJ/mol)
1: H13-N1-C2-O3 166°; N1-C2-C4-C5 -15°; O6-C7-O8-H19 60°; C7-C9-C10-O11 -74°; C9-C10-O11-H23 53°; C2 on C4 axial; O8 on C7 axial; C10 on C9 equatorial; hydrogen bond N1-H···O6 2.11 Å; hydrogen bond O11-H···O8 2.02 Å, 0.0
2: H13-N1-C2-O3 168°; N1-C2-C4-C5 -20°; O6-C7-O8-H19 61°; C7-C9-C10-O11 168°; C9-C10-O11-H23 173°; C2 on C4 axial; O8 on C7 axial; C10 on C9 equatorial; hydrogen bond N1-H···O6 2.10 Å, 8.3
3: H13-N1-C2-O3 7°; N1-C2-C4-C5 -16°; O6-C7-O8-H19 62°; C7-C9-C10-O11 166°; C9-C10-O11-H23 71°; C2 on C4 axial; O8 on C7 axial; C10 on C9 equatorial; hydrogen bond N1-H···O6 2.11 Å, 8.4
4: H13-N1-C2-O3 -5°; N1-C2-C4-C5 123°; O6-C7-O8-H19 58°; C7-C9-C10-O11 -63°; C9-C10-O11-H23 52°; C2 on C4 equatorial; O8 on C7 equatorial; C10 on C9 axial; hydrogen bond O11-H···O6 2.15 Å, 9.3
5: H13-N1-C2-O3 -178°; N1-C2-C4-C5 122°; O6-C7-O8-H19 50°; C7-C9-C10-O11 77°; C9-C10-O11-H23 -56°; C2 on C4 equatorial; O8 on C7 equatorial; C10 on C9 axial; hydrogen bond O11-H···O8 2.03 Å, 9.6

NC(=O)[C@H]1CO[C@@H](O)[C@@H](CO)C1:

1: H13-N1-C2-O3 -178°; N1-C2-C4-C5 -126°; O6-C7-O8-H19 -57°; C7-C9-C10-O11 75°; C9-C10-O11-H23 -54°; C2 on C4 equatorial; O8 on C7 axial; C10 on C9 equatorial; hydrogen bond O11-H···O8 2.01 Å, 0.0
2: H13-N1-C2-O3 156°; N1-C2-C4-C5 13°; O6-C7-O8-H19 -58°; C7-C9-C10-O11 173°; C9-C10-O11-H23 -81°; C2 on C4 axial; O8 on C7 equatorial; C10 on C9 axial; hydrogen bond O11-H···O3 2.04 Å, 3.8
3: H13-N1-C2-O3 1°; N1-C2-C4-C5 115°; O6-C7-O8-H19 -62°; C7-C9-C10-O11 -61°; C9-C10-O11-H23 171°; C2 on C4 equatorial; O8 on C7 axial; C10 on C9 equatorial, 5.9
4: H13-N1-C2-O3 -9°; N1-C2-C4-C5 171°; O6-C7-O8-H19 -56°; C7-C9-C10-O11 -170°; C9-C10-O11-H23 -174°; C2 on C4 equatorial; O8 on C7 axial; C10 on C9 equatorial, 7.0